**Geometry (computed, gas phase, Å, at the energy minimum)**

45
C18H21ClN2O3
H 1.319 -0.612 -0.514
C -3.308 0.687 -5.707
H 2.769 -0.711 4.208
H -0.618 1.699 -0.094
C 0.860 -1.997 2.520
H -4.126 0.458 -6.409
H 0.846 -0.068 3.523
H 3.646 -2.172 4.600
C -1.251 -0.167 -0.677
H 2.030 -3.561 3.408
O -4.110 2.877 -5.733
C 1.748 -2.532 3.647
H 0.474 0.872 1.438
O -2.388 -0.060 -5.500
H 1.178 -2.569 4.578
C 3.019 -1.708 3.837
C -0.557 -0.775 0.523
C -1.570 2.010 -1.840
C 3.790 -1.573 2.528
H -2.355 0.476 -3.122
C 0.176 -0.677 2.916
C -2.450 3.838 -3.668
H -0.678 -0.917 3.552
H 2.603 0.020 1.695
H 3.456 -0.926 0.490
H -1.195 0.713 1.972
H 4.672 -0.947 2.670
C -0.300 0.147 1.709
O -1.871 -0.850 -1.469
C -2.661 2.481 -3.898
H 0.073 -2.735 2.343
H -2.803 4.586 -4.360
Cl -1.445 5.840 -2.179
C 1.661 -1.868 1.218
N -1.085 1.191 -0.826
N -1.338 3.306 -1.613
C -2.216 1.533 -2.984
H 0.563 -2.188 -0.645
C 0.777 -1.377 0.050
C 2.901 -0.999 1.429
C -1.768 4.174 -2.511
H -1.219 -1.584 0.835
H 4.146 -2.559 2.215
H 2.023 -2.870 0.967
C -3.417 2.093 -5.122
SMILES: O=CC(=O)c1cc(Cl)nc(NC(=O)[C@@H]2CC[C@@H]3CCCC[C@@H]3C2)c1

30
C10H16N2O2
H -2.378 -0.597 3.201
C 0.128 0.126 1.772
C -2.003 -1.607 3.231
C 1.946 2.734 -3.589
H -1.200 0.384 -1.066
H 1.774 -0.013 -0.602
H 1.888 3.662 -3.025
C -0.449 -1.391 -0.111
N -0.560 -0.954 1.279
C -0.293 -0.227 -1.065
H -0.121 -0.599 -2.073
H -1.346 -1.960 -0.346
H -0.181 -2.638 2.533
H 0.887 2.650 -1.267
O 2.095 0.396 -3.093
C 0.885 0.622 -0.619
H -0.187 1.918 0.712
O 0.301 0.304 2.964
C -0.965 -1.958 2.221
H -1.898 -2.031 4.217
H 1.481 1.640 1.206
H 1.175 2.742 -4.358
H 0.403 -2.072 -0.219
C 1.756 1.509 -2.729
H 2.911 2.664 -4.082
N 1.163 1.719 -1.524
C -2.353 -2.515 2.085
H -2.973 -2.105 1.302
H -2.493 -3.567 2.278
C 0.605 1.164 0.770
SMILES: CC(=O)N[C@@H]1CCN(C2CC2)C(=O)C1